Vibrations, computed (isolated molecules, harmonic):

CC(C)(C)[C@H]1NCC[C@@H]2CCCCC[C@]21[N+](=O)[O-], C14H26N2O2:

Harmonic vibrations (cm^-1): 74, 81, 92, 132, 151, 171, 188, 208, 212, 217, 225, 257, 270, 288, 295, 312, 323, 335, 347, 378, 382, 400, 423, 451, 461, 488, 526, 539, 592, 622, 662, 708, 769, 782, 796, 814, 820, 861, 866, 894, 916, 934, 950, 953, 956, 965, 969, 994, 1023, 1040, 1048, 1060, 1074, 1100, 1108, 1115, 1121, 1152, 1181, 1185, 1213, 1224, 1240, 1249, 1265, 1268, 1283, 1290, 1303, 1326, 1334, 1360, 1370, 1377, 1384, 1387, 1388, 1390, 1395, 1401, 1402, 1407, 1410, 1419, 1435, 1476, 1490, 1492, 1494, 1497, 1499, 1502, 1504, 1504, 1512, 1517, 1518, 1520, 1532, 1588, 3015, 3024, 3028, 3028, 3030, 3032, 3034, 3039, 3042, 3044, 3054, 3059, 3069, 3075, 3078, 3091, 3098, 3098, 3102, 3106, 3108, 3127, 3127, 3133, 3143, 3533
Zero-point energy: 10.832 eV
Entropy at 298.15 K (vibrations below 60 cm^-1 counted as 60): 539.9 J/(mol K)
Rotational constants (GHz): 0.638, 0.378, 0.333

CC(C)(C)[C@H]1NCCCS1, C8H17NS:

Harmonic vibrations (cm^-1): 60, 97, 183, 211, 222, 256, 262, 278, 306, 318, 350, 381, 386, 410, 448, 517, 545, 697, 705, 787, 822, 854, 880, 912, 950, 955, 963, 967, 1025, 1039, 1053, 1062, 1101, 1153, 1189, 1204, 1232, 1266, 1280, 1291, 1312, 1320, 1365, 1385, 1392, 1398, 1404, 1430, 1472, 1476, 1484, 1489, 1493, 1496, 1503, 1510, 1518, 1528, 3020, 3026, 3028, 3029, 3030, 3033, 3034, 3075, 3090, 3098, 3102, 3105, 3107, 3113, 3119, 3134, 3512
Zero-point energy: 6.649 eV
Entropy at 298.15 K (vibrations below 60 cm^-1 counted as 60): 426.4 J/(mol K)
Rotational constants (GHz): 1.897, 0.856, 0.702